## Conformers (computed, isolated molecules, atoms numbered as in the SMILES, hydrogens last, machine-learned potential, ±0.004 eV)

### COC(=O)[C@H]1NCN[C@H]2[C@H]1SCC[C@H]2Oc1cc(O)ccc1N

| conformer | shape | energy above the lowest (eV) |
| --- | --- | --- |
| 1 | C1-O2-C3-O4 0°; O2-C3-C5-N6 -52°; C13-C14-O15-C16 -84°; C14-O15-C16-C17 111°; C17-C18-O19-H40 -180°; hydrogen bond N23-H···N8 2.21 Å | 0.000 |
| 2 | C1-O2-C3-O4 -3°; O2-C3-C5-N6 135°; C13-C14-O15-C16 -117°; C14-O15-C16-C17 -52°; C17-C18-O19-H40 3° | 0.008 |
| 3 | C1-O2-C3-O4 1°; O2-C3-C5-N6 -56°; C13-C14-O15-C16 -85°; C14-O15-C16-C17 112°; C17-C18-O19-H40 0°; hydrogen bond N23-H···N8 2.21 Å | 0.010 |
| 4 | C1-O2-C3-O4 3°; O2-C3-C5-N6 -40°; C13-C14-O15-C16 -77°; C14-O15-C16-C17 -5°; C17-C18-O19-H40 -180° | 0.018 |
| 5 | C1-O2-C3-O4 4°; O2-C3-C5-N6 -72°; C13-C14-O15-C16 -85°; C14-O15-C16-C17 112°; C17-C18-O19-H40 0°; hydrogen bond N23-H···N8 2.26 Å | 0.027 |

### COC(=O)[C@H]1NCN[C@@H]2[C@H]1SCC[C@H]2Oc1cc(O)ccc1N

| conformer | shape | energy above the lowest (eV) |
| --- | --- | --- |
| 1 | C1-O2-C3-O4 3°; O2-C3-C5-N6 -24°; C13-C14-O15-C16 -60°; C14-O15-C16-C17 -40°; C17-C18-O19-H40 -179°; C3 on C5 equatorial; C14 on C9 equatorial; S11 on C10 axial; N8 on C9 axial; C5 on C10 equatorial; O15 on C14 axial | 0.000 |
| 2 | C1-O2-C3-O4 2°; O2-C3-C5-N6 -24°; C13-C14-O15-C16 -75°; C14-O15-C16-C17 104°; C17-C18-O19-H40 180°; C3 on C5 equatorial; C14 on C9 equatorial; S11 on C10 axial; N8 on C9 axial; C5 on C10 equatorial; O15 on C14 axial | 0.065 |
| 3 | C1-O2-C3-O4 -3°; O2-C3-C5-N6 164°; C13-C14-O15-C16 -162°; C14-O15-C16-C17 -99°; C17-C18-O19-H40 -179°; C3 on C5 equatorial; C14 on C9 equatorial; S11 on C10 axial; N8 on C9 axial; C5 on C10 equatorial; O15 on C14 axial | 0.075 |
| 4 | C1-O2-C3-O4 2°; O2-C3-C5-N6 -25°; C13-C14-O15-C16 -161°; C14-O15-C16-C17 -99°; C17-C18-O19-H40 -179°; C3 on C5 equatorial; C14 on C9 equatorial; S11 on C10 axial; N8 on C9 axial; C5 on C10 equatorial; O15 on C14 axial | 0.119 |

### CP(C)C[P@H]CO

| conformer | shape | energy above the lowest (eV) |
| --- | --- | --- |
| 1 | C1-P2-C4-P5 177°; P2-C4-P5-C6 52°; C4-P5-C6-O7 -67°; P5-C6-O7-H19 63° | 0.000 |
| 2 | C1-P2-C4-P5 -66°; P2-C4-P5-C6 -51°; C4-P5-C6-O7 -40°; P5-C6-O7-H19 79° | 0.032 |
| 3 | C1-P2-C4-P5 174°; P2-C4-P5-C6 157°; C4-P5-C6-O7 -48°; P5-C6-O7-H19 -59° | 0.067 |
| 4 | C1-P2-C4-P5 81°; P2-C4-P5-C6 71°; C4-P5-C6-O7 77°; P5-C6-O7-H19 60° | 0.075 |
| 5 | C1-P2-C4-P5 -177°; P2-C4-P5-C6 165°; C4-P5-C6-O7 -48°; P5-C6-O7-H19 -59° | 0.091 |

### C=CCCN(C)c1cnnc(SC)c1N

| conformer | shape | energy above the lowest (eV) |
| --- | --- | --- |
| 1 | C1-C2-C3-C4 120°; C2-C3-C4-N5 -54°; C3-C4-N5-C6 171°; C4-N5-C7-C8 -32°; N10-C11-S12-C13 8° | 0.000 |
| 2 | C1-C2-C3-C4 -107°; C2-C3-C4-N5 -52°; C3-C4-N5-C6 -70°; C4-N5-C7-C8 112°; N10-C11-S12-C13 8° | 0.004 |
| 3 | C1-C2-C3-C4 117°; C2-C3-C4-N5 60°; C3-C4-N5-C6 -168°; C4-N5-C7-C8 25°; N10-C11-S12-C13 -8° | 0.036 |
| 4 | C1-C2-C3-C4 -117°; C2-C3-C4-N5 -176°; C3-C4-N5-C6 -74°; C4-N5-C7-C8 111°; N10-C11-S12-C13 9° | 0.036 |
| 5 | C1-C2-C3-C4 128°; C2-C3-C4-N5 -58°; C3-C4-N5-C6 -55°; C4-N5-C7-C8 -119°; N10-C11-S12-C13 -10° | 0.041 |

### CC(C)CCCCO

| conformer | shape | energy above the lowest (eV) |
| --- | --- | --- |
| 1 | C1-C2-C4-C5 62°; C2-C4-C5-C6 175°; C4-C5-C6-C7 179°; C5-C6-C7-O8 63°; C6-C7-O8-H24 -179° | 0.000 |
| 2 | C1-C2-C4-C5 62°; C2-C4-C5-C6 175°; C4-C5-C6-C7 -180°; C5-C6-C7-O8 61°; C6-C7-O8-H24 63° | 0.007 |
| 3 | C1-C2-C4-C5 58°; C2-C4-C5-C6 60°; C4-C5-C6-C7 175°; C5-C6-C7-O8 -178°; C6-C7-O8-H24 -60° | 0.021 |
| 4 | C1-C2-C4-C5 180°; C2-C4-C5-C6 -59°; C4-C5-C6-C7 -175°; C5-C6-C7-O8 -62°; C6-C7-O8-H24 -66° | 0.022 |
| 5 | C1-C2-C4-C5 175°; C2-C4-C5-C6 -171°; C4-C5-C6-C7 -61°; C5-C6-C7-O8 -60°; C6-C7-O8-H24 66° | 0.023 |

### N#C[C@H]1COC(=O)[C@H]1c1ccc([N+](=O)[O-])cc1

| conformer | shape | energy above the lowest (eV) |
| --- | --- | --- |
| 1 | C6-C8-C9-C10 -160°; C11-C12-N13-O14 -177° | 0.000 |
| 2 | C6-C8-C9-C10 -145°; C11-C12-N13-O14 179° | 0.008 |